## Conformers, calculated (gas phase, atoms numbered as in the SMILES, hydrogens last, ±0.4 kJ/mol)

### CN(C)c1ccc2ccc([Si](C)(C)CCO)cc2n1

conformer	shape	ΔE (kJ/mol)
1	C1-N2-C4-C5 20°; C9-C10-Si11-C12 -176°; C10-Si11-C14-C15 44°; Si11-C14-C15-O16 57°; C14-C15-O16-H40 -174°	0.00
2	C1-N2-C4-C5 18°; C9-C10-Si11-C12 176°; C10-Si11-C14-C15 159°; Si11-C14-C15-O16 53°; C14-C15-O16-H40 178°	1.01
3	C1-N2-C4-C5 19°; C9-C10-Si11-C12 -131°; C10-Si11-C14-C15 -49°; Si11-C14-C15-O16 75°; C14-C15-O16-H40 -55°	1.02
4	C1-N2-C4-C5 -169°; C9-C10-Si11-C12 0°; C10-Si11-C14-C15 -61°; Si11-C14-C15-O16 -178°; C14-C15-O16-H40 -59°	1.42
5	C1-N2-C4-C5 19°; C9-C10-Si11-C12 145°; C10-Si11-C14-C15 162°; Si11-C14-C15-O16 52°; C14-C15-O16-H40 63°	3.31

### CN(C)c1ccc2cccc(/C=N\c3ccncc3C(N)=O)c2n1

conformer	shape	ΔE (kJ/mol)
1	C1-N2-C4-C5 3°; C10-C11-C12-N13 -132°; C12-N13-C14-C15 49°; C18-C19-C20-N21 169°; C19-C20-N21-H40 -2°; hydrogen bond N21-H···N13 1.96 Å	0.00
2	C1-N2-C4-C5 15°; C10-C11-C12-N13 -42°; C12-N13-C14-C15 -61°; C18-C19-C20-N21 -164°; C19-C20-N21-H40 -1°; hydrogen bond N21-H···N13 2.02 Å	3.49
3	C1-N2-C4-C5 17°; C10-C11-C12-N13 44°; C12-N13-C14-C15 -119°; C18-C19-C20-N21 -142°; C19-C20-N21-H40 -169°	10.40

### CN(C)c1ccc2nc(Sc3nc[nH]n3)ncc2c1

conformer	shape	ΔE (kJ/mol)
1	C1-N2-C4-C5 -29°; N8-C9-S10-C11 4°; C9-S10-C11-N12 82°	0.00
2	C1-N2-C4-C5 -25°; N8-C9-S10-C11 -3°; C9-S10-C11-N12 -83°	0.07
3	C1-N2-C4-C5 -37°; N8-C9-S10-C11 172°; C9-S10-C11-N12 -78°	2.25
4	C1-N2-C4-C5 37°; N8-C9-S10-C11 175°; C9-S10-C11-N12 -80°	2.29

### CN(C)c1ccc2nccc(/C=N/O)c2c1

conformer	shape	ΔE (kJ/mol)
1	C1-N2-C4-C5 169°; C10-C11-C12-N13 -180°; C12-N13-O14-H28 -180°	0.00
2	C1-N2-C4-C5 -48°; C10-C11-C12-N13 -180°; C12-N13-O14-H28 -180°	0.05
3	C1-N2-C4-C5 -51°; C10-C11-C12-N13 25°; C12-N13-O14-H28 -178°	2.85
4	C1-N2-C4-C5 -172°; C10-C11-C12-N13 22°; C12-N13-O14-H28 -179°	3.17

### CN(C)c1ccc2nccc(/C=N\O)c2c1

conformer	shape	ΔE (kJ/mol)
1	C1-N2-C4-C5 -49°; C10-C11-C12-N13 40°; C12-N13-O14-H28 177°	0.00
2	C1-N2-C4-C5 -170°; C10-C11-C12-N13 40°; C12-N13-O14-H28 177°	0.26
3	C1-N2-C4-C5 -170°; C10-C11-C12-N13 -41°; C12-N13-O14-H28 -177°	0.48
4	C1-N2-C4-C5 -170°; C10-C11-C12-N13 -119°; C12-N13-O14-H28 177°	2.86
5	C1-N2-C4-C5 27°; C10-C11-C12-N13 -118°; C12-N13-O14-H28 177°	2.91

### CN(C)c1ccc2occ(O)c2c1

conformer	shape	ΔE (kJ/mol)
1	C1-N2-C4-C5 -173°; C9-C10-O11-H23 0°	0.00
2	C1-N2-C4-C5 -124°; C9-C10-O11-H23 -174°	4.34